Reaction energies (computed, isolated molecules, 298.15 K, ±0.8 kcal/mol)

{"reaction": "C=C(C=CC(N)=O)c1ccncc1 + Cl -> C=C(CC(Cl)C(N)=O)c1ccncc1", "heat_of_reaction_kcal_per_mol": -11.3}
{"reaction": "C=C(C=CC(N)=O)c1ccncc1 + C -> C=CC(=C)c1ccncc1 + CC(N)=O", "heat_of_reaction_kcal_per_mol": 6.0}
{"reaction": "C=C(C=CC(N)=O)c1ccncc1 + C=CC=C -> C=C(c1ccncc1)C1CC=CCC1C(N)=O", "heat_of_reaction_kcal_per_mol": -34.9}
{"reaction": "C=C(C=CC(N)=O)c1ccncc1 + O -> NC(=O)C=CC(CO)c1ccncc1", "heat_of_reaction_kcal_per_mol": -3.7}
{"reaction": "NC(=O)CCc1cccc(C=O)c1 + O -> NC(=O)CCc1cccc(C(O)O)c1", "heat_of_reaction_kcal_per_mol": -2.8}
{"reaction": "NC(=O)CCc1cccc(C=O)c1 + ClCl -> NC(=O)CCc1ccc(Cl)c(C=O)c1 + Cl", "heat_of_reaction_kcal_per_mol": -27.6}
{"reaction": "NC(=O)CCc1cccc(C=O)c1 + O -> N + O=Cc1cccc(CCC(=O)O)c1", "heat_of_reaction_kcal_per_mol": 1.2}
{"reaction": "NC(=O)CCc1cccc(C=O)c1 + C -> CC(N)=O + CCc1cccc(C=O)c1", "heat_of_reaction_kcal_per_mol": 4.1}
{"reaction": "O=Cc1ccncn1 + O -> OC(O)c1ccncn1", "heat_of_reaction_kcal_per_mol": -7.2}
{"reaction": "O=Cc1ccncn1 + OO -> O=C(O)c1ccncn1 + O", "heat_of_reaction_kcal_per_mol": -87.8}
{"reaction": "O=Cc1ccncn1 + [H][H] -> OCc1ccncn1", "heat_of_reaction_kcal_per_mol": -19.3}
{"reaction": "Cc1ccc(C)c(C(N)=O)c1 + O[N+](=O)[O-] -> Cc1ccc(C)c([N+](=O)[O-])c1C(N)=O + O", "heat_of_reaction_kcal_per_mol": -26.0}
{"reaction": "Cc1ccc(C)c(C(N)=O)c1 + O[N+](=O)[O-] -> Cc1cc(C(N)=O)c(C)c([N+](=O)[O-])c1 + O", "heat_of_reaction_kcal_per_mol": -26.8}
{"reaction": "Cc1ccc(C)c(C(N)=O)c1 + O -> Cc1ccc(C)c(C(=O)O)c1 + N", "heat_of_reaction_kcal_per_mol": 0.2}
{"reaction": "Cc1ccc(C)c(C(N)=O)c1 + ClCl -> Cc1ccc(CCl)c(C(N)=O)c1 + Cl", "heat_of_reaction_kcal_per_mol": -28.1}
{"reaction": "CC(=O)OC1CC(S)CO1 + O -> CC(=O)O + OC1CC(S)CO1", "heat_of_reaction_kcal_per_mol": 0.4}
{"reaction": "CC(=O)OC1CC(S)CO1 + C -> CC + O=COC1CC(S)CO1", "heat_of_reaction_kcal_per_mol": 10.1}
{"reaction": "CC(=O)OC1CC(S)CO1 + ClCl -> CC(=O)OC1OCC(S)C1Cl + Cl", "heat_of_reaction_kcal_per_mol": -28.6}
{"reaction": "CC(=O)OC1CC(S)CO1 + ClCl -> CC(=O)OC1CC(S)C(Cl)O1 + Cl", "heat_of_reaction_kcal_per_mol": -32.3}
{"reaction": "CSC1CCN([N+](=O)[O-])C1 + ClCl -> O=[N+]([O-])N1CCC(SCCl)C1 + Cl", "heat_of_reaction_kcal_per_mol": -26.9}
{"reaction": "CSC1CCN([N+](=O)[O-])C1 + ClCl -> CSC1CCN([N+](=O)[O-])C1Cl + Cl", "heat_of_reaction_kcal_per_mol": -30.6}
{"reaction": "CSC1CCN([N+](=O)[O-])C1 + OO -> CS(=O)C1CCN([N+](=O)[O-])C1 + O", "heat_of_reaction_kcal_per_mol": -51.8}
{"reaction": "CC(C)N1CCC(C(=O)O)CC1 + CN -> CNC(=O)C1CCN(C(C)C)CC1 + O", "heat_of_reaction_kcal_per_mol": -6.1}
{"reaction": "CC(C)N1CCC(C(=O)O)CC1 -> CC(C)N1CCCCC1 + O=C=O", "heat_of_reaction_kcal_per_mol": -5.2}
{"reaction": "CC(C)N1CCC(C(=O)O)CC1 + C -> CC1CCN(C(C)C)CC1 + O=CO", "heat_of_reaction_kcal_per_mol": 8.9}
{"reaction": "CC(C)N1CCC(C(=O)O)CC1 + ClCl -> CC(C)(Cl)N1CCC(C(=O)O)CC1 + Cl", "heat_of_reaction_kcal_per_mol": -35.7}
{"reaction": "C#CCC=Cc1cccc(CO)c1 + ClCl -> C#CC(Cl)C=Cc1cccc(CO)c1 + Cl", "heat_of_reaction_kcal_per_mol": -26.0}
{"reaction": "C#CCC=Cc1cccc(CO)c1 + ClCl -> C#CCC=Cc1cccc(C(O)Cl)c1 + Cl", "heat_of_reaction_kcal_per_mol": -32.9}
{"reaction": "C#CCC=Cc1cccc(CO)c1 + ClCl -> C#CCC=Cc1cc(CO)ccc1Cl + Cl", "heat_of_reaction_kcal_per_mol": -28.8}
{"reaction": "C#CCC=Cc1cccc(CO)c1 + BrBr -> C#CCC(Br)C(Br)c1cccc(CO)c1", "heat_of_reaction_kcal_per_mol": -26.3}